Bond dissociation enthalpies of NC(F)C(=O)OCBr, calculated (gas phase, 298.15 K, ±0.5 kcal/mol)

bond,radicals formed,bond dissociation enthalpy (kcal/mol)
C-N,[NH2] (amino radical) + O=C([CH]F)OCBr,88.3
C-F,N[CH]C(=O)OCBr + [F] (fluorine atom),95.8
C-C,N[CH]F + O=[C]OCBr,90.2
C-O,NC(F)[C]=O + [O]CBr,96.1
C-O,NC(F)C([O])=O + [CH2]Br,88.6
C-Br,[CH2]OC(=O)C(N)F + [Br] (bromine atom),67.7
N-H,[NH]C(F)C(=O)OCBr + [H] (hydrogen atom),106.4
C-H,N[C](F)C(=O)OCBr + [H] (hydrogen atom),86.9
C-H,NC(F)C(=O)O[CH]Br + [H] (hydrogen atom),99.8